Geometry (calculated, isolated molecules, Å, at the energy minimum)

12
C4H5FO2
C 0.058 -0.038 0.633
H -0.783 -1.109 1.973
F 1.422 -0.300 -2.799
H -1.334 1.647 0.165
C 0.240 -0.433 -0.800
H 0.869 0.647 0.916
O -2.095 0.395 1.553
C -1.230 0.746 0.788
H 2.028 0.690 -1.149
C 1.255 0.030 -1.514
O 0.044 -1.158 1.473
H -0.474 -1.117 -1.239
SMILES: O=C[C@@H](O)/C=C/F